# Conformers, calculated (isolated molecules, atoms numbered as in the SMILES, hydrogens last, machine-learned potential, ±0.4 kJ/mol)

## COC[C@@H]([C@@H]1CN[C@H]2OCNC[C@@]21OC(F)(F)F)C(F)(F)F

conformer: shape | energy above the lowest (kJ/mol)
1: C1-O2-C3-C4 -178°; O2-C3-C4-C5 57°; C3-C4-C5-C6 35°; C12-C13-O14-C15 -54°; C13-O14-C15-F16 -157°; N7 on C8 equatorial; O14 on C13 axial; C5 on C13 equatorial | 0.0
2: C1-O2-C3-C4 -176°; O2-C3-C4-C5 -66°; C3-C4-C5-C6 53°; C12-C13-O14-C15 -52°; C13-O14-C15-F16 -158°; N7 on C8 equatorial; O14 on C13 axial; C5 on C13 equatorial | 10.2
3: C1-O2-C3-C4 178°; O2-C3-C4-C5 -50°; C3-C4-C5-C6 -27°; C12-C13-O14-C15 -52°; C13-O14-C15-F16 82°; N7 on C8 equatorial; O14 on C13 axial; C5 on C13 equatorial | 10.4

## COC[C@@H]([C@H]1CN[C@@H]2OCNC[C@@]21OC(F)(F)F)C(F)(F)F

1: C1-O2-C3-C4 176°; O2-C3-C4-C5 135°; C3-C4-C5-C6 -71°; C12-C13-O14-C15 50°; C13-O14-C15-F16 55°; N7 on C8 axial; O14 on C13 axial; C5 on C13 equatorial | 0.0
2: C1-O2-C3-C4 -71°; O2-C3-C4-C5 -177°; C3-C4-C5-C6 -170°; C12-C13-O14-C15 75°; C13-O14-C15-F16 -45° | 4.9
3: C1-O2-C3-C4 85°; O2-C3-C4-C5 90°; C3-C4-C5-C6 175°; C12-C13-O14-C15 -49°; C13-O14-C15-F16 -78°; N7 on C8 equatorial; O14 on C13 equatorial; C5 on C13 axial | 5.6
4: C1-O2-C3-C4 -115°; O2-C3-C4-C5 -58°; C3-C4-C5-C6 151°; C12-C13-O14-C15 69°; C13-O14-C15-F16 180°; N7 on C8 axial; O14 on C13 axial; C5 on C13 equatorial | 9.1
5: C1-O2-C3-C4 179°; O2-C3-C4-C5 85°; C3-C4-C5-C6 176°; C12-C13-O14-C15 164°; C13-O14-C15-F16 55° | 10.2

## CC(=O)O[C@@H](CC#N)Cc1ccc(F)cc1

1: C1-C2-O4-C5 -179°; C2-O4-C5-C6 77°; O4-C5-C6-C7 64°; O4-C5-C9-C10 -180°; C5-C9-C10-C11 104° | 0.0
2: C1-C2-O4-C5 179°; C2-O4-C5-C6 155°; O4-C5-C6-C7 66°; O4-C5-C9-C10 179°; C5-C9-C10-C11 103° | 0.7
3: C1-C2-O4-C5 179°; C2-O4-C5-C6 79°; O4-C5-C6-C7 177°; O4-C5-C9-C10 -66°; C5-C9-C10-C11 -99° | 2.5
4: C1-C2-O4-C5 178°; C2-O4-C5-C6 80°; O4-C5-C6-C7 60°; O4-C5-C9-C10 64°; C5-C9-C10-C11 88° | 3.6
5: C1-C2-O4-C5 -177°; C2-O4-C5-C6 154°; O4-C5-C6-C7 -62°; O4-C5-C9-C10 172°; C5-C9-C10-C11 108° | 4.0

## CNc1ccc(CNCC[C@@H]2CC[C@@H](C(C)(C)C)C2)cc1

1: C1-N2-C3-C4 -19°; C5-C6-C7-N8 44°; C6-C7-N8-C9 54°; C7-N8-C9-C10 50°; N8-C9-C10-C11 -165° | 0.0
2: C1-N2-C3-C4 -162°; C5-C6-C7-N8 127°; C6-C7-N8-C9 -90°; C7-N8-C9-C10 70°; N8-C9-C10-C11 56° | 0.1
3: C1-N2-C3-C4 165°; C5-C6-C7-N8 100°; C6-C7-N8-C9 -58°; C7-N8-C9-C10 -180°; N8-C9-C10-C11 60° | 2.4
4: C1-N2-C3-C4 165°; C5-C6-C7-N8 70°; C6-C7-N8-C9 50°; C7-N8-C9-C10 71°; N8-C9-C10-C11 -178° | 3.0
5: C1-N2-C3-C4 19°; C5-C6-C7-N8 -44°; C6-C7-N8-C9 -179°; C7-N8-C9-C10 59°; N8-C9-C10-C11 52° | 4.3

## C=C[C@@H](CO)O/C=C/CC#N

1: C1-C2-C3-C4 -110°; C2-C3-C4-O5 -175°; C3-C4-O5-H18 -56°; C2-C3-O6-C7 78°; C3-O6-C7-C8 -174° | 0.0
2: C1-C2-C3-C4 110°; C2-C3-C4-O5 61°; C3-C4-O5-H18 59°; C2-C3-O6-C7 74°; C3-O6-C7-C8 0° | 2.9
3: C1-C2-C3-C4 118°; C2-C3-C4-O5 -179°; C3-C4-O5-H18 -54°; C2-C3-O6-C7 70°; C3-O6-C7-C8 177° | 3.7
4: C1-C2-C3-C4 96°; C2-C3-C4-O5 -64°; C3-C4-O5-H18 59°; C2-C3-O6-C7 73°; C3-O6-C7-C8 1° | 3.9
5: C1-C2-C3-C4 -127°; C2-C3-C4-O5 60°; C3-C4-O5-H18 46°; C2-C3-O6-C7 159°; C3-O6-C7-C8 159° | 8.2

## C=C[C@@H](CO)O/C=C\CC#N

1: C1-C2-C3-C4 -112°; C2-C3-C4-O5 -174°; C3-C4-O5-H18 -58°; C2-C3-O6-C7 79°; C3-O6-C7-C8 -170° | 0.0
2: C1-C2-C3-C4 7°; C2-C3-C4-O5 54°; C3-C4-O5-H18 74°; C2-C3-O6-C7 150°; C3-O6-C7-C8 157°; hydrogen bond O5-H···N11 2.08 Å | 2.3
3: C1-C2-C3-C4 121°; C2-C3-C4-O5 59°; C3-C4-O5-H18 59°; C2-C3-O6-C7 64°; C3-O6-C7-C8 175° | 3.5
4: C1-C2-C3-C4 101°; C2-C3-C4-O5 -67°; C3-C4-O5-H18 61°; C2-C3-O6-C7 163°; C3-O6-C7-C8 164° | 7.4
5: C1-C2-C3-C4 -124°; C2-C3-C4-O5 -65°; C3-C4-O5-H18 178°; C2-C3-O6-C7 159°; C3-O6-C7-C8 160° | 10.6